Bond dissociation enthalpies, computed (gas phase, 298.15 K, ±2 kJ/mol)

C[Si](C)(C)C1CSCO1

bond: radicals formed | bond dissociation enthalpy (kJ/mol)
C-H: [CH2][Si](C)(C)C1CSCO1 + [H] | 423.3
C-Si: [CH3] + C[Si](C)C1CSCO1 | 390.4
C-H: C[Si](C)(C)C1[CH]SCO1 + [H] | 382.7
C-H: C[Si](C)(C)C1CS[CH]O1 + [H] | 380.5
C-H: C[Si](C)(C)[C]1CSCO1 + [H] | 370.7
C-Si: C[Si](C)C + [CH]1CSCO1 | 350.5

C[Si](C)(C)C1CSc2cnsc2C1NOC(N)=O

N-H: C[Si](C)(C)C1CSc2cnsc2C1NOC([NH])=O + [H] | 472.6
C-H: C[Si](C)(C)C1CSc2[c]nsc2C1NOC(N)=O + [H] | 465.4
C-N: C[Si](C)(C)C1CSc2cnsc2C1NO[C]=O + [NH2] | 439.6
C-H: [CH2][Si](C)(C)C1CSc2cnsc2C1NOC(N)=O + [H] | 422.8
C-H: C[Si](C)(C)[C]1CSc2cnsc2C1NOC(N)=O + [H] | 394.2
C-Si: [CH3] + C[Si](C)C1CSc2cnsc2C1NOC(N)=O | 391.5
C-H: C[Si](C)(C)C1[CH]Sc2cnsc2C1NOC(N)=O + [H] | 381.2
C-Si: C[Si](C)C + NC(=O)ONC1[CH]CSc2cnsc21 | 375.5
N-H: C[Si](C)(C)C1CSc2cnsc2C1[N]OC(N)=O + [H] | 369.9
C-H: C[Si](C)(C)C1CSc2cnsc2[C]1NOC(N)=O + [H] | 325.1
C-O: C[Si](C)(C)C1CSc2cnsc2C1N[O] + N[C]=O | 286.8
C-N: C[Si](C)(C)C1[CH]c2sncc2SC1 + [NH]OC(N)=O | 242.7
N-O: C[Si](C)(C)C1CSc2cnsc2C1[NH] + NC([O])=O | 241.2